Relaxed molecules, calculated positions (Å). Atoms in no particular order

C1: at (1.603, -1.816, -1.179)
C2: at (0.755, -1.964, -0.036)
Cl3: at (3.300, 1.370, -2.127)
H4: at (0.621, -2.841, 0.573)
C5: at (2.033, 0.229, -2.711)
H6: at (-2.566, 1.043, 2.688)
C7: at (-2.030, 1.400, 1.810)
H8: at (2.516, -0.437, -3.417)
H9: at (1.295, 0.841, -3.221)
H10: at (-2.302, 2.435, 1.624)
H11: at (0.066, 1.717, 1.265)
H12: at (-3.034, -0.226, 0.576)
C13: at (1.434, -0.540, -1.611)
H14: at (-1.982, 0.895, -0.318)
C15: at (-0.528, 1.054, 1.892)
C16: at (0.136, -0.768, 0.146)
H17: at (-1.061, -1.065, 1.837)
H18: at (2.254, -2.551, -1.617)
C19: at (-2.148, 0.402, 0.638)
C20: at (-0.837, -0.263, 1.133)
O21: at (0.541, 0.113, -0.815)
H22: at (-0.067, 0.970, 2.873)

SMILES: ClCc1ccc(C2CCC2)o1

O1: at (1.490, -1.233, -5.472)
C2: at (1.719, -1.418, -1.935)
N3: at (1.740, -1.711, -4.375)
C4: at (0.629, 1.136, -2.240)
C5: at (-1.497, -0.223, 3.097)
O6: at (0.246, 2.760, -0.121)
C7: at (0.575, 1.435, 0.276)
H8: at (-1.489, 0.716, 0.500)
H9: at (-2.766, -1.037, 1.570)
H10: at (-3.531, -0.891, 3.156)
C11: at (1.436, -0.640, -0.825)
H12: at (0.708, 0.731, -4.361)
H13: at (0.214, 2.126, -2.348)
H14: at (-0.276, -0.449, 4.806)
H15: at (1.634, -1.030, 0.165)
H16: at (2.141, -2.406, -1.846)
C17: at (1.444, -0.896, -3.191)
C18: at (0.892, 0.638, -0.967)
C19: at (0.905, 0.367, -3.366)
H20: at (-2.015, -1.053, 4.971)
C21: at (-0.552, 0.808, 1.039)
H22: at (0.526, 0.508, 2.805)
C23: at (-0.433, 0.392, 2.307)
O24: at (2.218, -2.822, -4.193)
H25: at (-3.266, 0.541, 2.155)
C26: at (-2.842, -0.416, 2.462)
C27: at (-1.250, -0.596, 4.361)
H28: at (-0.066, 3.221, 0.660)
H29: at (1.467, 1.445, 0.912)

SMILES: C=C(C)/C=C/[C@H](O)c1ccc([N+](=O)[O-])cc1